## Conformers (calculated, isolated molecules, atoms numbered as in the SMILES, hydrogens last, ±0.1 kcal/mol)

### O=C([C@H]1C[C@H]2CCNC[C@@H]2CCS1)[C@]1(S)OCC[C@H]1F

{"conformer": "1", "shape": "O1-C2-C3-C4 -42°; O1-C2-C14-S15 -123°; C2-C14-S15-H37 176°; C4 on C5 equatorial; C11 on C10 equatorial", "energy_above_the_lowest_kcal_per_mol": 0.00}
{"conformer": "2", "shape": "O1-C2-C3-C4 -42°; O1-C2-C14-S15 102°; C2-C14-S15-H37 -61°; C4 on C5 equatorial; C11 on C10 equatorial", "energy_above_the_lowest_kcal_per_mol": 0.47}
{"conformer": "3", "shape": "O1-C2-C3-C4 127°; O1-C2-C14-S15 -83°; C2-C14-S15-H37 164°; C4 on C5 equatorial; C11 on C10 equatorial", "energy_above_the_lowest_kcal_per_mol": 0.99}
{"conformer": "4", "shape": "O1-C2-C3-C4 -78°; O1-C2-C14-S15 -99°; C2-C14-S15-H37 53°; C4 on C5 equatorial; C11 on C10 equatorial", "energy_above_the_lowest_kcal_per_mol": 1.35}
{"conformer": "5", "shape": "O1-C2-C3-C4 -76°; O1-C2-C14-S15 -102°; C2-C14-S15-H37 76°; C4 on C5 equatorial; C11 on C10 equatorial", "energy_above_the_lowest_kcal_per_mol": 1.48}

### O=C([C@H]1C[C@H]2SCCCC[C@H]2N1)[C@]1(Nc2cncs2)CCSC1

{"conformer": "1", "shape": "O1-C2-C3-C4 -119°; O1-C2-C13-N14 128°; C2-C13-N14-C15 -66°; C13-N14-C15-C16 15°", "energy_above_the_lowest_kcal_per_mol": 0.00}
{"conformer": "2", "shape": "O1-C2-C3-C4 -65°; O1-C2-C13-N14 136°; C2-C13-N14-C15 -85°; C13-N14-C15-C16 -126°", "energy_above_the_lowest_kcal_per_mol": 0.98}
{"conformer": "3", "shape": "O1-C2-C3-C4 -63°; O1-C2-C13-N14 136°; C2-C13-N14-C15 -60°; C13-N14-C15-C16 3°", "energy_above_the_lowest_kcal_per_mol": 1.01}
{"conformer": "4", "shape": "O1-C2-C3-C4 -89°; O1-C2-C13-N14 138°; C2-C13-N14-C15 -89°; C13-N14-C15-C16 -128°; hydrogen bond N12-H···O1 2.21 Å", "energy_above_the_lowest_kcal_per_mol": 1.32}
{"conformer": "5", "shape": "O1-C2-C3-C4 21°; O1-C2-C13-N14 150°; C2-C13-N14-C15 -71°; C13-N14-C15-C16 22°", "energy_above_the_lowest_kcal_per_mol": 1.54}

### O=C([C@H]1C[C@H]2SCCCC[C@H]2N1)[C@@]1(Nc2cncs2)CCSC1

{"conformer": "1", "shape": "O1-C2-C3-C4 -97°; O1-C2-C13-N14 -162°; C2-C13-N14-C15 75°; C13-N14-C15-C16 -32°", "energy_above_the_lowest_kcal_per_mol": 0.00}
{"conformer": "2", "shape": "O1-C2-C3-C4 -120°; O1-C2-C13-N14 -162°; C2-C13-N14-C15 78°; C13-N14-C15-C16 -28°; hydrogen bond N12-H···O1 2.10 Å", "energy_above_the_lowest_kcal_per_mol": 0.40}
{"conformer": "3", "shape": "O1-C2-C3-C4 -105°; O1-C2-C13-N14 -167°; C2-C13-N14-C15 79°; C13-N14-C15-C16 -33°", "energy_above_the_lowest_kcal_per_mol": 2.71}
{"conformer": "4", "shape": "O1-C2-C3-C4 12°; O1-C2-C13-N14 156°; C2-C13-N14-C15 -60°; C13-N14-C15-C16 -16°; hydrogen bond N14-H···N12 2.27 Å", "energy_above_the_lowest_kcal_per_mol": 2.83}
{"conformer": "5", "shape": "O1-C2-C3-C4 -57°; O1-C2-C13-N14 -12°; C2-C13-N14-C15 161°; C13-N14-C15-C16 87°", "energy_above_the_lowest_kcal_per_mol": 2.90}

### O=C([C@H]1C[C@H]2SCCCC[C@@H]2N1)[C@@]1(Nc2cncs2)CCSC1

{"conformer": "1", "shape": "O1-C2-C3-C4 -111°; O1-C2-C13-N14 -159°; C2-C13-N14-C15 76°; C13-N14-C15-C16 -29°", "energy_above_the_lowest_kcal_per_mol": 0.00}
{"conformer": "2", "shape": "O1-C2-C3-C4 -111°; O1-C2-C13-N14 -160°; C2-C13-N14-C15 77°; C13-N14-C15-C16 -29°; hydrogen bond N12-H···O1 2.21 Å", "energy_above_the_lowest_kcal_per_mol": 0.01}
{"conformer": "3", "shape": "O1-C2-C3-C4 -7°; O1-C2-C13-N14 -37°; C2-C13-N14-C15 -63°; C13-N14-C15-C16 -6°", "energy_above_the_lowest_kcal_per_mol": 1.64}
{"conformer": "4", "shape": "O1-C2-C3-C4 -91°; O1-C2-C13-N14 147°; C2-C13-N14-C15 -71°; C13-N14-C15-C16 7°; hydrogen bond N12-H···O1 2.21 Å", "energy_above_the_lowest_kcal_per_mol": 2.11}
{"conformer": "5", "shape": "O1-C2-C3-C4 -93°; O1-C2-C13-N14 141°; C2-C13-N14-C15 -69°; C13-N14-C15-C16 13°; hydrogen bond N12-H···O1 2.24 Å", "energy_above_the_lowest_kcal_per_mol": 2.41}

### O=C([C@H]1C[C@@H]2SCCCC[C@H]2N1)[C@]1(Nc2cncs2)CCSC1

{"conformer": "1", "shape": "O1-C2-C3-C4 5°; O1-C2-C13-N14 158°; C2-C13-N14-C15 -75°; C13-N14-C15-C16 26°", "energy_above_the_lowest_kcal_per_mol": 0.00}
{"conformer": "2", "shape": "O1-C2-C3-C4 6°; O1-C2-C13-N14 159°; C2-C13-N14-C15 -74°; C13-N14-C15-C16 24°", "energy_above_the_lowest_kcal_per_mol": 0.04}
{"conformer": "3", "shape": "O1-C2-C3-C4 21°; O1-C2-C13-N14 150°; C2-C13-N14-C15 -72°; C13-N14-C15-C16 23°", "energy_above_the_lowest_kcal_per_mol": 1.23}
{"conformer": "4", "shape": "O1-C2-C3-C4 -110°; O1-C2-C13-N14 -37°; C2-C13-N14-C15 -72°; C13-N14-C15-C16 -115°", "energy_above_the_lowest_kcal_per_mol": 2.79}
{"conformer": "5", "shape": "O1-C2-C3-C4 -20°; O1-C2-C13-N14 -24°; C2-C13-N14-C15 -65°; C13-N14-C15-C16 1°", "energy_above_the_lowest_kcal_per_mol": 3.93}

### O=C([C@H]1CC[C@H](B(O)O)NC1)n1ccnc1

{"conformer": "1", "shape": "O1-C2-C3-C4 -99°; C5-C6-B7-O8 -162°; C6-B7-O8-H23 -180°; C6-B7-O9-H24 -4°; O1-C2-N12-C13 2°; C2 on C3 equatorial; B7 on C6 equatorial", "energy_above_the_lowest_kcal_per_mol": 0.00}
{"conformer": "2", "shape": "O1-C2-C3-C4 -99°; C5-C6-B7-O8 -96°; C6-B7-O8-H23 -1°; C6-B7-O9-H24 4°; O1-C2-N12-C13 3°; C2 on C3 equatorial; B7 on C6 equatorial; hydrogen bond O8-H···N10 2.26 Å", "energy_above_the_lowest_kcal_per_mol": 0.12}
{"conformer": "3", "shape": "O1-C2-C3-C4 -22°; C5-C6-B7-O8 -97°; C6-B7-O8-H23 0°; C6-B7-O9-H24 4°; O1-C2-N12-C13 178°; C2 on C3 equatorial; B7 on C6 equatorial; hydrogen bond O8-H···N10 2.26 Å", "energy_above_the_lowest_kcal_per_mol": 0.56}
{"conformer": "4", "shape": "O1-C2-C3-C4 -100°; C5-C6-B7-O8 -153°; C6-B7-O8-H23 -179°; C6-B7-O9-H24 177°; O1-C2-N12-C13 4°; C2 on C3 equatorial; B7 on C6 equatorial", "energy_above_the_lowest_kcal_per_mol": 2.22}
{"conformer": "5", "shape": "O1-C2-C3-C4 -21°; C5-C6-B7-O8 30°; C6-B7-O8-H23 177°; C6-B7-O9-H24 -179°; O1-C2-N12-C13 178°; C2 on C3 equatorial; B7 on C6 equatorial", "energy_above_the_lowest_kcal_per_mol": 2.56}